Isomers, computed (isolated molecules, 298.15 K)

**C14H18O2 (±0.3 kcal/mol)**

isomer: ΔH relative to the lowest isomer listed (kcal/mol)
- COC(=O)c1cccc(/C=C/CC(C)C)c1: 0.0
- COC(=O)c1cccc(/C=C\CC(C)C)c1: 1.8

**C5H5BrF2O (±0.19 kcal/mol)**

- O=C(/C=C/C(F)F)CBr: 0.0
- O=C(/C=C\C(F)F)CBr: 1.6

**C8H14OS2 (±0.5 kcal/mol)**

- CS[C@]1(C(C)=O)CCCSC1: 0.0
- CC(=O)CCSSCC1CC1: 20.9
- CO[C@]12CS[C@H]1C[C@H](SC)C2: 25.9
- CSCOC(=S)CC1CCC1: 34.7
- C=C[C@H](S)C[C@@H](C=C)[S@](C)=O: 49.1

**C6H5FN6O3S (±0.7 kcal/mol)**

- O=C(O)c1[nH]nc(F)c1NCSc1nnno1: 0.0
- CS(=O)(=O)/C(=C/n1nnc(F)n1)c1nnco1: 27.7